## Conformers (calculated, isolated molecules, atoms numbered as in the SMILES, hydrogens last, ±0.4 kJ/mol)

### C1CCC[C@]23SC[C@@H]2OCC[C@@H]3CC1

conformer: shape | energy above the lowest (kJ/mol)
1: C4 on C5 axial; S6 on C5 equatorial; C7 on C8 equatorial; C13 on C12 equatorial | 0.00
2: C4 on C5 axial; S6 on C5 equatorial; C7 on C8 equatorial; C13 on C12 equatorial | 8.24
3: C4 on C5 axial; S6 on C5 equatorial; C7 on C8 equatorial; C13 on C12 equatorial | 8.36
4: differs in other angles | 12.16
5: differs in other angles | 20.35

### C=C[C@H](Oc1ccccc1)c1ccccc1

1: C1-C2-C3-O4 130°; C2-C3-O4-C5 161°; C3-O4-C5-C6 6°; C2-C3-C11-C12 -91° | 0.00
2: C1-C2-C3-O4 0°; C2-C3-O4-C5 166°; C3-O4-C5-C6 -177°; C2-C3-C11-C12 -91° | 0.74
3: C1-C2-C3-O4 4°; C2-C3-O4-C5 83°; C3-O4-C5-C6 -9°; C2-C3-C11-C12 -118° | 3.76
4: C1-C2-C3-O4 2°; C2-C3-O4-C5 84°; C3-O4-C5-C6 169°; C2-C3-C11-C12 -125° | 3.79
5: C1-C2-C3-O4 -134°; C2-C3-O4-C5 75°; C3-O4-C5-C6 180°; C2-C3-C11-C12 -94° | 5.65

### C=C[C@H](SC#N)c1ccc(F)cc1

1: C1-C2-C3-S4 -107°; C2-C3-S4-C5 60°; C2-C3-C7-C8 -123° | 0.00
2: C1-C2-C3-S4 128°; C2-C3-S4-C5 59°; C2-C3-C7-C8 63° | 2.69
3: C1-C2-C3-S4 128°; C2-C3-S4-C5 170°; C2-C3-C7-C8 -117° | 3.20
4: C1-C2-C3-S4 0°; C2-C3-S4-C5 -70°; C2-C3-C7-C8 -142° | 3.27
5: C1-C2-C3-S4 -117°; C2-C3-S4-C5 -65°; C2-C3-C7-C8 -148° | 3.89

### FC(F)(F)c1ccc([C@H](Cl)CC2CC2)cc1

1: F1-C2-C5-C6 -150°; C7-C8-C9-Cl10 60°; C8-C9-C11-C12 -60°; C9-C11-C12-C13 -81° | 0.00
2: F1-C2-C5-C6 33°; C7-C8-C9-Cl10 -127°; C8-C9-C11-C12 -64°; C9-C11-C12-C13 157° | 0.98
3: F1-C2-C5-C6 -120°; C7-C8-C9-Cl10 -128°; C8-C9-C11-C12 -173°; C9-C11-C12-C13 152° | 1.18
4: F1-C2-C5-C6 161°; C7-C8-C9-Cl10 55°; C8-C9-C11-C12 -174°; C9-C11-C12-C13 -93° | 4.97
5: F1-C2-C5-C6 -28°; C7-C8-C9-Cl10 38°; C8-C9-C11-C12 57°; C9-C11-C12-C13 158° | 5.96

### CC(=O)CC(=O)CC(N)=O

1: C1-C2-C4-C5 -164°; C2-C4-C5-O6 -109°; C4-C5-C7-C8 -31°; C5-C7-C8-N9 -116°; C7-C8-N9-H18 19° | 0.00
2: C1-C2-C4-C5 156°; C2-C4-C5-O6 135°; C4-C5-C7-C8 -48°; C5-C7-C8-N9 -129°; C7-C8-N9-H18 0° | 0.33
3: C1-C2-C4-C5 -178°; C2-C4-C5-O6 114°; C4-C5-C7-C8 -129°; C5-C7-C8-N9 -51°; C7-C8-N9-H18 173°; hydrogen bond N9-H···O6 2.09 Å | 2.61

19
CC(=O)CC(=O)CC(N)=O conformer 1, 0.00 kJ/mol
C -0.269 -2.285 -1.184
C -0.753 -0.959 -0.677
O -1.481 -0.849 0.286
C -0.272 0.269 -1.431
C -0.495 1.514 -0.607
O -1.342 2.326 -0.894
C 0.411 1.760 0.594
C 0.919 0.508 1.275
N 0.499 0.322 2.549
O 1.678 -0.263 0.713
H 0.792 -2.365 -0.944
H -0.817 -3.090 -0.705
H -0.372 -2.346 -2.267
H 0.782 0.145 -1.675
H -0.848 0.359 -2.352
H -0.113 2.432 1.269
H 1.291 2.280 0.209
H -0.309 0.815 2.882
H 0.698 -0.574 2.960

19
CC(=O)CC(=O)CC(N)=O conformer 2, 0.33 kJ/mol
C 1.808 0.932 -1.864
C 1.589 0.089 -0.642
O 1.848 -1.094 -0.606
C 1.053 0.810 0.580
C 0.314 -0.081 1.553
O 0.514 -0.015 2.743
C -0.704 -1.068 1.007
C -1.671 -0.454 0.016
N -2.980 -0.690 0.265
O -1.298 0.201 -0.943
H 2.342 1.846 -1.605
H 2.360 0.371 -2.612
H 0.831 1.215 -2.254
H 0.388 1.614 0.262
H 1.893 1.258 1.115
H -1.207 -1.524 1.855
H -0.140 -1.831 0.467
H -3.279 -1.238 1.048
H -3.660 -0.341 -0.385

19
CC(=O)CC(=O)CC(N)=O conformer 3, 2.61 kJ/mol
C -2.472 -1.992 -0.997
C -1.433 -0.905 -0.980
O -0.923 -0.475 -1.989
C -1.064 -0.358 0.390
C -0.054 0.760 0.300
O -0.354 1.892 0.618
C 1.330 0.407 -0.197
C 2.467 0.881 0.702
N 2.417 2.188 1.053
O 3.367 0.129 1.019
H -2.658 -2.306 -2.018
H -2.134 -2.839 -0.401
H -3.395 -1.627 -0.545
H -0.658 -1.177 0.989
H -1.962 0.009 0.887
H 1.448 -0.663 -0.333
H 1.438 0.884 -1.173
H 3.092 2.505 1.726
H 1.548 2.685 0.948

### Brc1cc(Cc2ccccc2)[nH]n1

1: C3-C4-C5-C6 160°; C4-C5-C6-C7 -76° | 0.00
2: C3-C4-C5-C6 144°; C4-C5-C6-C7 123° | 0.65
3: C3-C4-C5-C6 -6°; C4-C5-C6-C7 -80° | 3.97